Electron affinities of radicals, computed (isolated molecules, 298.15 K, from a machine-learned potential, ±0.02 eV):

radical: anion; electron affinity (eV)
O=C1NC[C]1O: O=C1NC[C-]1O; 1.277
N#C[CH]N1C=CC=CC1: N#C[CH-]N1C=CC=CC1; 1.366
[CH2]C(=O)Oc1cccc(OC)n1: [CH2-]C(=O)Oc1cccc(OC)n1; 2.300
O=C1[N]CC1O: O=C1[N-]CC1O; 2.974